Computed tautomeric equilibria (gas phase, 298.15 K, from a machine-learned potential, ±2 kJ/mol)

| tautomer A | tautomer B | ΔH (A to B) (kJ/mol) | ΔG (A to B) (kJ/mol) |
| --- | --- | --- | --- |
| O=P(O)(O)OC=CO | O=CCOP(=O)(O)O | -27 | -25 |
| O=P(O)(O)OC=[N+]([O-])O | O=[N+]([O-])COP(=O)(O)O | -61 | -60 |
| C=C(O)COP(=O)(O)OC | COP(=O)(O)OCC(C)=O | -62 | -64 |
| COP(=O)(O)OC=C(C)O | COP(=O)(O)OCC(C)=O | -42 | -42 |
| COP(=O)(O)OC=CO | COP(=O)(O)OCC=O | -24 | -23 |
| C=C(O)CCOP(=O)(O)OC | COP(=O)(O)OCCC(C)=O | -63 | -64 |
| COP(=O)(O)OCC=C(C)O | COP(=O)(O)OCCC(C)=O | -35 | -35 |
| COP(=O)(O)OCN=C(C)O | COP(=O)(O)OCNC(C)=O | -65 | -65 |
| C=C(O)NCOP(=O)(O)OC | COP(=O)(O)OCNC(C)=O | -95 | -99 |
| COP(=O)(O)OC=[N+]([O-])O | COP(=O)(O)OC[N+](=O)[O-] | -58 | -57 |
| CC(O)=CCOP(=O)(O)OP(=O)(O)O | CC(=O)CCOP(=O)(O)OP(=O)(O)O | -27 | -31 |
| C=C(O)CCOP(=O)(O)OP(=O)(O)O | CC(=O)CCOP(=O)(O)OP(=O)(O)O | -47 | -55 |